Computed bond lengths and angles (gas phase, atoms numbered as in the SMILES, hydrogens last)

CN(C)c1csc(O)n1:

bond,length (Å)
C1-N2,1.454
N2-C3,1.445
N2-C4,1.385
C4:C5,1.367
C5:S6,1.731
S6:C7,1.719
C7-O8,1.340
C7:N9,1.291
N9:C4,1.384

angle,value (degrees)
C1-N2-C3,113.8
C1-N2-C4,115.8
C3-N2-C4,114.7
N2-C4-C5,126.7
N2-C4-N9,118.0
C5-C4-N9,115.3
C4-C5-S6,109.9
C5-S6-C7,88.3
S6-C7-O8,119.0
S6-C7-N9,116.9
O8-C7-N9,124.0
C7-N9-C4,109.7

C1C[C@H]2CCC[C@]23CCCNC[C@@H]3C1:

bond,length (Å)
C1-C2,1.520
C2-C3,1.527
C3-C4,1.533
C4-C5,1.547
C5-C6,1.545
C6-C7,1.540
C7-C8,1.544
C8-C9,1.531
C9-C10,1.523
C10-N11,1.455
N11-C12,1.461
C12-C13,1.538
C13-C14,1.532
C14-C1,1.522
C7-C3,1.547
C13-C7,1.542

angle,value (degrees)
C2-C1-C14,109.0
C1-C2-C3,111.8
C2-C3-C4,110.6
C2-C3-C7,113.2
C4-C3-C7,103.3
C3-C4-C5,105.1
C4-C5-C6,106.1
C5-C6-C7,105.7
C6-C7-C8,108.0
C6-C7-C3,102.1
C6-C7-C13,112.0
C8-C7-C3,108.0
C8-C7-C13,112.0
C3-C7-C13,114.1

C1C[C@H]2CCC[C@@]23CCCNC[C@@H]3C1:

bond,length (Å)
C1-C2,1.553
C2-C3,1.513
C3-C4,1.522
C4-C5,1.554
C5-C6,1.550
C6-C7,1.537
C7-C8,1.540
C8-C9,1.533
C9-C10,1.529
C10-N11,1.462
N11-C12,1.462
C12-C13,1.519
C13-C14,1.527
C14-C1,1.538
C7-C3,1.543
C13-C7,1.550

angle,value (degrees)
C2-C1-C14,113.2
C1-C2-C3,108.4
C2-C3-C4,122.5
C2-C3-C7,113.2
C4-C3-C7,104.1
C3-C4-C5,102.5
C4-C5-C6,106.3
C5-C6-C7,103.6
C6-C7-C8,109.9
C6-C7-C3,98.3
C6-C7-C13,119.6
C8-C7-C3,112.6
C8-C7-C13,107.0
C3-C7-C13,109.4

O=[N+]([O-])c1ccc2ccc(O)nc2c1:

bond,length (Å)
O1=N2,1.223
N2-O3,1.221
N2-C4,1.471
C4:C5,1.404
C5:C6,1.372
C6:C7,1.412
C7:C8,1.421
C8:C9,1.360
C9:C10,1.422
C10-O11,1.344
C10:N12,1.300
N12:C13,1.367
C13:C14,1.410
C14:C4,1.370
C13:C7,1.414

angle,value (degrees)
O1-N2-O3,124.9
O1-N2-C4,117.3
O3-N2-C4,117.8
N2-C4-C5,118.3
N2-C4-C14,118.4
C5-C4-C14,123.2
C4-C5-C6,118.2
C5-C6-C7,120.8
C6-C7-C8,122.8
C6-C7-C13,119.7
C8-C7-C13,117.5
C7-C8-C9,119.6
C8-C9-C10,117.8
C9-C10-O11,116.4

CC(C)(C)[C@]1(F)C[C@H]2C[C@@H](OC(F)(F)F)[C@H](C(F)(F)F)[C@@H]2CCN1:

bond,length (Å)
C1-C2,1.530
C2-C3,1.528
C2-C4,1.532
C2-C5,1.550
C5-F6,1.436
C5-C7,1.531
C7-C8,1.526
C8-C9,1.527
C9-C10,1.525
C10-O11,1.443
O11-C12,1.339
C12-F13,1.321
C12-F14,1.337
C12-F15,1.338
C10-C16,1.548
C16-C17,1.514
C17-F18,1.339
C17-F19,1.337
C17-F20,1.344
C16-C21,1.545
C21-C22,1.521
C22-C23,1.522
C23-N24,1.465
N24-C5,1.414
C21-C8,1.536

angle,value (degrees)
C1-C2-C3,109.2
C1-C2-C4,107.7
C1-C2-C5,110.5
C3-C2-C4,108.8
C3-C2-C5,110.4
C4-C2-C5,110.2
C2-C5-F6,105.2
C2-C5-C7,114.7
C2-C5-N24,111.0
F6-C5-C7,104.4
F6-C5-N24,109.3
C7-C5-N24,111.7
C5-C7-C8,117.1
C7-C8-C9,110.8

CC(C)(C)[C@]1(F)C[C@@H]2C[C@@H](OC(F)(F)F)[C@H](C(F)(F)F)[C@H]2CCN1:

bond,length (Å)
C1-C2,1.532
C2-C3,1.530
C2-C4,1.529
C2-C5,1.554
C5-F6,1.416
C5-C7,1.523
C7-C8,1.524
C8-C9,1.525
C9-C10,1.523
C10-O11,1.447
O11-C12,1.337
C12-F13,1.340
C12-F14,1.320
C12-F15,1.338
C10-C16,1.543
C16-C17,1.505
C17-F18,1.344
C17-F19,1.337
C17-F20,1.338
C16-C21,1.540
C21-C22,1.517
C22-C23,1.524
C23-N24,1.459
N24-C5,1.429
C21-C8,1.532

angle,value (degrees)
C1-C2-C3,108.1
C1-C2-C4,108.6
C1-C2-C5,109.7
C3-C2-C4,109.2
C3-C2-C5,110.9
C4-C2-C5,110.4
C2-C5-F6,105.0
C2-C5-C7,114.0
C2-C5-N24,114.1
F6-C5-C7,104.6
F6-C5-N24,105.7
C7-C5-N24,112.3
C5-C7-C8,113.7
C7-C8-C9,113.8